**Conformers, computed (gas phase, atoms numbered as in the SMILES, hydrogens last, from a machine-learned potential, ±0.1 kcal/mol)**

**O/N=C\c1cc[nH]c1NCc1ccccn1**

| conformer | shape | ΔE (kcal/mol) |
| --- | --- | --- |
| 1 | H17-O1-N2-C3 -178°; N2-C3-C4-C5 159°; N7-C8-N9-C10 -32°; C8-N9-C10-C11 92°; N9-C10-C11-C12 98°; hydrogen bond N7-H···N16 1.98 Å; hydrogen bond N9-H···O1 1.89 Å | 0.00 |
| 2 | H17-O1-N2-C3 -176°; N2-C3-C4-C5 154°; N7-C8-N9-C10 -9°; C8-N9-C10-C11 -65°; N9-C10-C11-C12 -83°; hydrogen bond N7-H···N16 2.08 Å; hydrogen bond N9-H···O1 1.91 Å | 0.96 |
| 3 | H17-O1-N2-C3 179°; N2-C3-C4-C5 4°; N7-C8-N9-C10 45°; C8-N9-C10-C11 -98°; N9-C10-C11-C12 -111°; hydrogen bond N7-H···N16 2.01 Å | 2.40 |
| 4 | H17-O1-N2-C3 -180°; N2-C3-C4-C5 -150°; N7-C8-N9-C10 -83°; C8-N9-C10-C11 -66°; N9-C10-C11-C12 94°; hydrogen bond N9-H···O1 1.99 Å | 2.61 |
| 5 | H17-O1-N2-C3 180°; N2-C3-C4-C5 -5°; N7-C8-N9-C10 18°; C8-N9-C10-C11 -82°; N9-C10-C11-C12 -79°; hydrogen bond N7-H···N16 2.05 Å | 2.72 |

**CC(C)[C@H]1CC[C@H](CNC(=O)c2cnon2)N1**

| conformer | shape | ΔE (kcal/mol) |
| --- | --- | --- |
| 1 | C1-C2-C4-C5 -179°; C6-C7-C8-N9 -70°; C7-C8-N9-C10 114°; C8-N9-C10-O11 7°; N9-C10-C12-C13 -175° | 0.00 |
| 2 | C1-C2-C4-C5 56°; C6-C7-C8-N9 -174°; C7-C8-N9-C10 -133°; C8-N9-C10-O11 -2°; N9-C10-C12-C13 180° | 0.25 |
| 3 | C1-C2-C4-C5 170°; C6-C7-C8-N9 -167°; C7-C8-N9-C10 -154°; C8-N9-C10-O11 1°; N9-C10-C12-C13 180° | 1.86 |
| 4 | C1-C2-C4-C5 57°; C6-C7-C8-N9 63°; C7-C8-N9-C10 80°; C8-N9-C10-O11 2°; N9-C10-C12-C13 -180° | 2.43 |
| 5 | C1-C2-C4-C5 -59°; C6-C7-C8-N9 67°; C7-C8-N9-C10 83°; C8-N9-C10-O11 3°; N9-C10-C12-C13 -179° | 3.05 |

**CC(C)[C@H]1CC[C@@H](CNC(=O)c2cnon2)N1**

| conformer | shape | ΔE (kcal/mol) |
| --- | --- | --- |
| 1 | C1-C2-C4-C5 -57°; C6-C7-C8-N9 63°; C7-C8-N9-C10 -114°; C8-N9-C10-O11 -8°; N9-C10-C12-C13 -180° | 0.00 |
| 2 | C1-C2-C4-C5 -54°; C6-C7-C8-N9 62°; C7-C8-N9-C10 -118°; C8-N9-C10-O11 -7°; N9-C10-C12-C13 178° | 0.31 |
| 3 | C1-C2-C4-C5 -174°; C6-C7-C8-N9 -65°; C7-C8-N9-C10 -83°; C8-N9-C10-O11 -2°; N9-C10-C12-C13 -179° | 1.46 |
| 4 | C1-C2-C4-C5 58°; C6-C7-C8-N9 176°; C7-C8-N9-C10 -90°; C8-N9-C10-O11 -4°; N9-C10-C12-C13 -178° | 1.82 |
| 5 | C1-C2-C4-C5 62°; C6-C7-C8-N9 180°; C7-C8-N9-C10 -125°; C8-N9-C10-O11 -1°; N9-C10-C12-C13 -180° | 2.23 |

**C[Si](C)(C)[C@H]1O[C@H]1CC#N**

| conformer | shape | ΔE (kcal/mol) |
| --- | --- | --- |
| 1 | C1-Si2-C5-O6 76°; O6-C7-C8-C9 146° | 0.00 |
| 2 | C1-Si2-C5-O6 -141°; O6-C7-C8-C9 -81° | 1.67 |
| 3 | C1-Si2-C5-O6 -6°; O6-C7-C8-C9 -81° | 1.73 |

**C[Si](C)(C)[C@H]1O[C@@H]1CC#N**

| conformer | shape | ΔE (kcal/mol) |
| --- | --- | --- |
| 1 | C1-Si2-C5-O6 -169°; O6-C7-C8-C9 -160° | 0.00 |
| 2 | C1-Si2-C5-O6 -170°; O6-C7-C8-C9 83° | 0.80 |

**C=CO[C@H](/C=C/B(O)O)[N+](=O)[O-]**

| conformer | shape | ΔE (kcal/mol) |
| --- | --- | --- |
| 1 | C1-C2-O3-C4 -3°; C2-O3-C4-C5 -172°; O3-C4-C5-C6 139°; C5-C6-B7-O8 169°; C6-B7-O8-H19 180° | 0.00 |
| 2 | C1-C2-O3-C4 -3°; C2-O3-C4-C5 -171°; O3-C4-C5-C6 142°; C5-C6-B7-O8 -151°; C6-B7-O8-H19 3° | 2.50 |
| 3 | C1-C2-O3-C4 -175°; C2-O3-C4-C5 -171°; O3-C4-C5-C6 146°; C5-C6-B7-O8 -11°; C6-B7-O8-H19 -4° | 4.57 |
| 4 | C1-C2-O3-C4 3°; C2-O3-C4-C5 -82°; O3-C4-C5-C6 141°; C5-C6-B7-O8 -1°; C6-B7-O8-H19 180° | 4.98 |